**Electron affinities of radicals (computed, gas phase, 298.15 K, ±3 kJ/mol)**

| radical | anion | electron affinity (kJ/mol) |
| --- | --- | --- |
| CC(C)c1nsc(OCCC(F)(F)F)c1OC(CBr)N[NH] | CC(C)c1nsc(OCCC(F)(F)F)c1OC(CBr)N[NH-] | 106 |